Computed bonds broken and formed (gas phase, 298.15 K, bond dissociation enthalpies in kcal/mol, from a machine-learned potential, ±0.6 kcal/mol)

CCc1nc(Cc2ccccc2)c[nH]1 + chlorine, ClCl → CCc1nc(Cc2ccccc2Cl)c[nH]1 + hydrogen chloride, Cl: ΔH -29.8 kcal/mol
  broken: C-H in CCc1nc(Cc2ccccc2)c[nH]1 112.7, Cl-Cl in chlorine, ClCl 57.8
  formed: C-Cl in CCc1nc(Cc2ccccc2Cl)c[nH]1 97.3, H-Cl in hydrogen chloride, Cl 103.0